Calculated electron affinities of radicals (gas phase, 298.15 K, ±0.4 kcal/mol):

radical: anion; electron affinity (kcal/mol)
[NH]CC(N)O: [NH-]CC(N)O; 32.3
[NH]C(O)CN: [NH-]C(O)CN; 36.4
NCC(N)[O]: NCC(N)[O-]; 52.8
[NH]CC(N)[N+](=O)[O-]: [NH-]CC(N)[N+](=O)[O-]; 38.4
[NH]CCC(F)(F)F: [NH-]CCC(F)(F)F; 25.4
[NH]CCC(N)CF: [NH-]CCC(N)CF; 27.4
[NH]C(CF)CCN: [NH-]C(CF)CCN; 31.3
[NH]CCc1cccs1: [NH-]CCc1cccs1; 22.9
[C]#CC(O)CC=O: [C-]#CC(O)CC=O; 81.6
C#CC([O])CC=O: C#CC([O-])CC=O; 63.0
C#CC(O)[CH]C=O: C#CC(O)[CH-]C=O; 57.3
[C]#CC(O)CCC#N: [C-]#CC(O)CCC#N; 85.7
C#CC([O])CCC#N: C#CC([O-])CCC#N; 66.1
C#CC(O)C[CH]C#N: C#CC(O)C[CH-]C#N; 46.6